# Binding of pairs of molecules, calculated (isolated molecules, best geometry found, against the relaxed molecules far apart, ±0.4 kJ/mol)

pair: interaction energy (kJ/mol)
Br with CSSC: -20
O=c1cc[nH]c(=O)[nH]1 with Oc1ccccn1: -65
O=C(S)C[SiH3] with Cl: -32
C=C[C@@H](Cl)C=O with C1CO1: -24